Computed bond dissociation enthalpies (isolated molecules, 298.15 K, some bonds left out, ±0.02 eV)

Cc1c(S)n[nH]c1P(C)C(C)[Si](C)(C)COC(F)(F)F:

bond: radicals formed; bond dissociation enthalpy (eV)
- C-P: C[P]c1[nH]nc(S)c1C + C[CH][Si](C)(C)COC(F)(F)F; 2.907
- C-P: Cc1c(S)n[nH]c1[P]C(C)[Si](C)(C)COC(F)(F)F + methyl radical ([CH3]); 3.025
- C-C: Cc1c(S)n[nH]c1P(C)[CH][Si](C)(C)COC(F)(F)F + methyl radical ([CH3]); 3.384
- S-H: Cc1c([S])n[nH]c1P(C)C(C)[Si](C)(C)COC(F)(F)F + hydrogen atom ([H]); 3.446
- C-Si: C[CH]P(C)c1[nH]nc(S)c1C + C[Si](C)COC(F)(F)F; 3.731
- C-Si: Cc1c(S)n[nH]c1P(C)C(C)[Si](C)C + [CH2]OC(F)(F)F; 3.872
- C-H: [CH2]c1c(S)n[nH]c1P(C)C(C)[Si](C)(C)COC(F)(F)F + hydrogen atom ([H]); 3.927
- C-H: C[C](P(C)c1[nH]nc(S)c1C)[Si](C)(C)COC(F)(F)F + hydrogen atom ([H]); 3.937
- C-S: Cc1[c]n[nH]c1P(C)C(C)[Si](C)(C)COC(F)(F)F + sulfanyl radical ([SH]); 4.011
- C-Si: Cc1c(S)n[nH]c1P(C)C(C)[Si](C)COC(F)(F)F + methyl radical ([CH3]); 4.039
- C-O: [CH2][Si](C)(C)C(C)P(C)c1[nH]nc(S)c1C + [O]C(F)(F)F; 4.097
- C-O: Cc1c(S)n[nH]c1P(C)C(C)[Si](C)(C)C[O] + F[C](F)F; 4.133
- C-H: Cc1c(S)n[nH]c1P(C)C(C)[Si](C)(C)[CH]OC(F)(F)F + hydrogen atom ([H]); 4.150
- C-P: Cc1[c][nH]nc1S + C[P]C(C)[Si](C)(C)COC(F)(F)F; 4.156
- C-H: [CH2]P(c1[nH]nc(S)c1C)C(C)[Si](C)(C)COC(F)(F)F + hydrogen atom ([H]); 4.170
- C-H: [CH2]C(P(C)c1[nH]nc(S)c1C)[Si](C)(C)COC(F)(F)F + hydrogen atom ([H]); 4.245
- N-H: CC1=C(P(C)C(C)[Si](C)(C)COC(F)(F)F)[N]N=C1S + hydrogen atom ([H]); 4.263
- C-H: [CH2][Si](C)(COC(F)(F)F)C(C)P(C)c1[nH]nc(S)c1C + hydrogen atom ([H]); 4.402
- C-C: methyl radical ([CH3]) + CC(P(C)c1[c]c(S)n[nH]1)[Si](C)(C)COC(F)(F)F; 4.797
- C-F: Cc1c(S)n[nH]c1P(C)C(C)[Si](C)(C)CO[C](F)F + fluorine atom ([F]); 5.574

Cc1c([N+](=O)[O-])nnc(NCc2ncc[nH]2)c1NN:

- N-N: Cc1c([N+](=O)[O-])nnc(NCc2ncc[nH]2)c1[NH] + amino radical ([NH2]); 2.154
- C-N: Cc1c([N+](=O)[O-])nnc([NH])c1NN + [CH2]c1ncc[nH]1; 2.899
- N-H: Cc1c([N+](=O)[O-])nnc(NCc2ncc[nH]2)c1[N]N + hydrogen atom ([H]); 3.300
- N-H: Cc1c([N+](=O)[O-])nnc(NCc2ncc[nH]2)c1N[NH] + hydrogen atom ([H]); 3.465
- C-N: Cc1[c]c(NCc2ncc[nH]2)nnc1[N+](=O)[O-] + [NH]N; 3.660
- C-H: Cc1c([N+](=O)[O-])nnc(N[CH]c2ncc[nH]2)c1NN + hydrogen atom ([H]); 3.740
- N-H: Cc1c([N+](=O)[O-])nnc([N]Cc2ncc[nH]2)c1NN + hydrogen atom ([H]); 3.974
- C-H: [CH2]c1c([N+](=O)[O-])nnc(NCc2ncc[nH]2)c1NN + hydrogen atom ([H]); 3.985
- N-H: Cc1c([N+](=O)[O-])nnc(NCC2=NC=C[N]2)c1NN + hydrogen atom ([H]); 4.249
- C-C: methyl radical ([CH3]) + NNc1[c]c([N+](=O)[O-])nnc1NCc1ncc[nH]1; 4.474
- C-N: Cc1c(NN)[c]nnc1[N+](=O)[O-] + [NH]Cc1ncc[nH]1; 4.515
- C-C: [CH2]Nc1nnc([N+](=O)[O-])c(C)c1NN + [c]1ncc[nH]1; 4.578
- C-H: Cc1c([N+](=O)[O-])nnc(NCc2n[c]c[nH]2)c1NN + hydrogen atom ([H]); 5.090
- C-H: Cc1c([N+](=O)[O-])nnc(NCc2nc[c][nH]2)c1NN + hydrogen atom ([H]); 5.208

Cc1c[nH]c(B(O)O)n1:

- C-H: [CH2]c1c[nH]c(B(O)O)n1 + hydrogen atom ([H]); 3.962
- C-C: methyl radical ([CH3]) + OB(O)c1n[c]c[nH]1; 4.744
- O-H: Cc1c[nH]c(B([O])O)n1 + hydrogen atom ([H]); 5.127
- C-H: Cc1[c][nH]c(B(O)O)n1 + hydrogen atom ([H]); 5.206
- C-B: Cc1c[nH][c]n1 + O[B]O; 5.572
- B-O: Cc1c[nH]c([B]O)n1 + hydroxyl radical ([OH]); 6.580

Cc1c[nH]c(C(C)(C)C)c1:

- C-C: C[C](C)c1cc(C)c[nH]1 + methyl radical ([CH3]); 3.213
- C-H: [CH2]c1c[nH]c(C(C)(C)C)c1 + hydrogen atom ([H]); 3.889
- C-H: [CH2]C(C)(C)c1cc(C)c[nH]1 + hydrogen atom ([H]); 4.415
- C-C: Cc1c[c][nH]c1 + tert-butyl radical (C[C](C)C); 4.637
- C-C: methyl radical ([CH3]) + CC(C)(C)c1c[c]c[nH]1; 4.729
- C-H: Cc1[c]c(C(C)(C)C)[nH]c1 + hydrogen atom ([H]); 5.145
- C-H: Cc1[c][nH]c(C(C)(C)C)c1 + hydrogen atom ([H]); 5.182

Cc1c[nH]c2c1CCC2:

- C-H: Cc1c[nH]c2c1CC[CH]2 + hydrogen atom ([H]); 3.659
- C-H: Cc1c[nH]c2c1[CH]CC2 + hydrogen atom ([H]); 3.824
- C-H: [CH2]c1c[nH]c2c1CCC2 + hydrogen atom ([H]); 3.873
- C-H: Cc1c[nH]c2c1C[CH]C2 + hydrogen atom ([H]); 4.206
- C-C: methyl radical ([CH3]) + [c]1c[nH]c2c1CCC2; 4.712
- C-H: Cc1[c][nH]c2c1CCC2 + hydrogen atom ([H]); 5.152

Cc1c[nH]cc1OCO:

- C-O: Cc1c[nH]cc1[O] + [CH2]O; 2.668
- C-H: [CH2]c1c[nH]cc1OCO + hydrogen atom ([H]); 3.906
- N-H: CC1=C[N]C=C1OCO + hydrogen atom ([H]); 3.924
- C-H: Cc1c[nH]cc1O[CH]O + hydrogen atom ([H]); 4.190
- C-O: [CH2]Oc1c[nH]cc1C + hydroxyl radical ([OH]); 4.259
- C-O: Cc1[c]c[nH]c1 + [O]CO; 4.466
- O-H: Cc1c[nH]cc1OC[O] + hydrogen atom ([H]); 4.566
- C-C: methyl radical ([CH3]) + OCOc1[c]c[nH]c1; 4.804
- C-H: Cc1c[nH][c]c1OCO + hydrogen atom ([H]); 4.911
- C-H: Cc1[c][nH]cc1OCO + hydrogen atom ([H]); 5.185

Cc1c[nH]nn1:

- C-H: [CH2]c1c[nH]nn1 + hydrogen atom ([H]); 4.013
- C-C: methyl radical ([CH3]) + [c]1c[nH]nn1; 4.851
- C-H: Cc1[c][nH]nn1 + hydrogen atom ([H]); 5.253